Proton affinities (computed, gas phase, 298.15 K, ±2 kJ/mol)

C#Cc1ccc(C(=O)O)cn1

| ion formed | atom | proton affinity (kJ/mol) |
| --- | --- | --- |
| C#Cc1ccc(C(=O)O)c[nH+]1 | N | 914.9 |
| C#Cc1ccc(C(O)=[OH+])cn1 | O | 802.6 |

C#Cc1ccc(C(=O)OC)nc1

| ion formed | atom | proton affinity (kJ/mol) |
| --- | --- | --- |
| C#Cc1ccc(C(=O)OC)[nH+]c1 | N | 936.5 |
| C#Cc1ccc(C(=[OH+])OC)nc1 | O | 883.9 |

C#Cc1ccc(C(C)=O)cn1

| ion formed | atom | proton affinity (kJ/mol) |
| --- | --- | --- |
| C#Cc1ccc(C(C)=O)c[nH+]1 | N | 920.8 |
| C#Cc1ccc(C(C)=[OH+])cn1 | O | 838.1 |